A distorted molecule: calculated positions (nm) and forces (kJ/mol/nm, ±9); atoms in the order of the SMILES, hydrogens last

# C=C(C)C[C@](O)(C=O)OC

Energy above the relaxed shape: 832.7 kJ/mol

22
positions, forces
C 0.2671 -0.0085 0.0800 -973 2124 -5823
C 0.1645 0.0677 0.0911 -2641 -2942 8033
C 0.0847 0.0564 0.2298 16 -211 -1413
C 0.0749 0.0884 -0.0032 -2663 2033 -11573
C -0.0517 0.0168 -0.0664 -70 -3313 2347
O -0.1701 0.0376 0.0270 1463 -210 -1470
C -0.0291 -0.1466 -0.0671 -10677 3919 8126
O -0.1003 -0.2237 0.0009 1788 1626 -1857
O -0.0680 0.0567 -0.2057 -3807 -1999 3623
C -0.2257 -0.0139 -0.2143 10909 -4236 -12275
H 0.2982 -0.0236 -0.0189 1041 -491 -1036
H 0.3077 -0.0432 0.1560 3972 -3155 6260
H -0.0150 0.0047 0.2378 1424 -738 -897
H 0.0436 0.1457 0.2583 -402 2997 507
H 0.1522 0.0321 0.3048 911 -904 1451
H 0.0284 0.1830 -0.0063 -4 1777 222
H 0.1468 0.0833 -0.1136 -1891 542 2365
H -0.2089 -0.0506 0.0502 883 718 -542
H 0.0435 -0.1662 -0.1156 9155 -3434 -6273
H -0.2131 -0.1250 -0.2171 -336 1307 664
H -0.2892 0.0336 -0.1731 -7507 5682 5641
H -0.2254 0.0186 -0.3484 -593 -1092 3919

Bond to hydrogen, length, relaxed length, force on H away from its neighbour:
C1–H11 0.1048 0.1082 1358
C1–H12 0.0929 0.1081 8036
C3–H13 0.1126 0.1090 -986
C3–H14 0.1024 0.1091 2917
C3–H15 0.1038 0.1087 1853
C4–H16 0.1055 0.1091 1589
C4–H17 0.1318 0.1088 -3032
O6–H18 0.0991 0.0968 -1112
C7–H19 0.0895 0.1099 11580
C10–H20 0.1118 0.1093 -1353
C10–H21 0.0894 0.1088 10955
C10–H22 0.1380 0.1085 -4067